Calculated geometry and vibrations (gas phase, Å, at the energy minimum)

C=C(C)[C@H](NCCl)C(=O)O, C6H10ClNO2

Frequencies (harmonic, cm-1): 39, 56, 65, 102, 158, 174, 200, 221, 351, 386, 428, 445, 471, 572, 580, 618, 655, 713, 732, 754, 859, 924, 935, 992, 1006, 1043, 1076, 1116, 1189, 1216, 1254, 1307, 1314, 1328, 1332, 1407, 1414, 1458, 1489, 1492, 1503, 1515, 1708, 1814, 2992, 3036, 3102, 3117, 3137, 3144, 3195, 3236, 3554, 3768
Zero-point energy: 101.1 kcal/mol
Entropy at 298.15 K (vibrations below 60 cm^-1 counted as 60): 442.2 J/(mol K)
Rotational constants (GHz): 1.453, 0.768, 0.625

20
C=C(C)[C@H](NCCl)C(=O)O C6H10ClNO2
H 1.118 0.666 -2.024
H -2.393 -1.152 2.284
H 2.598 -1.472 0.605
H 2.150 0.517 1.899
N -0.620 0.956 -0.956
C 1.136 0.651 1.531
H -0.719 -1.149 -0.785
C 0.795 -0.389 0.509
C 1.622 -1.371 0.152
H -1.572 1.287 -1.033
H 1.338 -2.099 -0.597
H 1.040 1.649 1.105
H 0.453 0.593 2.381
C -1.700 -0.229 0.823
C 0.077 0.929 -2.172
C -0.552 -0.258 -0.165
H -0.023 1.871 -2.697
O -2.610 0.556 0.794
Cl -0.530 -0.338 -3.376
O -1.608 -1.218 1.724

CN[C@]1(C)CN[C@H]2[C@@H](S(=O)(=O)Nc3cnns3)[C@H](N)[C@]21C#N, C11H17N7O2S2

Frequencies (harmonic, cm-1): 22, 26, 30, 54, 73, 92, 113, 124, 136, 155, 160, 180, 208, 210, 243, 249, 265, 288, 301, 314, 325, 336, 350, 396, 407, 434, 438, 470, 489, 506, 523, 532, 552, 569, 582, 598, 636, 641, 692, 704, 724, 761, 789, 815, 823, 845, 856, 876, 882, 893, 935, 952, 974, 996, 1009, 1027, 1046, 1094, 1108, 1124, 1132, 1144, 1160, 1170, 1177, 1183, 1191, 1203, 1216, 1231, 1252, 1262, 1292, 1302, 1305, 1320, 1326, 1345, 1383, 1402, 1414, 1440, 1445, 1461, 1466, 1493, 1500, 1510, 1516, 1535, 1536, 1538, 1674, 2273, 3018, 3030, 3044, 3069, 3097, 3106, 3114, 3119, 3123, 3127, 3129, 3265, 3494, 3553, 3561, 3568, 3584
Zero-point energy: 191.2 kcal/mol
Entropy at 298.15 K (vibrations below 60 cm^-1 counted as 60): 632.6 J/(mol K)
Rotational constants (GHz): 0.501, 0.160, 0.140

39
CN[C@]1(C)CN[C@H]2[C@@H](S(=O)(=O)Nc3cnns3)[C@H](N)[C@]21C#N C11H17N7O2S2
H -1.100 -4.690 -0.839
H -0.881 -1.368 -2.603
H 1.045 -3.262 0.561
C 0.146 -2.117 -0.854
N 1.997 -1.027 0.074
C -0.659 0.404 -0.471
N -1.396 5.116 2.601
C -0.372 -1.035 0.141
H -2.552 0.661 -1.169
H 2.161 -2.253 -1.630
C 1.500 -1.493 -1.221
S -1.655 4.409 1.085
H 1.732 4.529 2.133
H -1.758 -2.640 -1.748
S 1.491 2.177 -0.143
N 0.563 3.544 -0.291
C 0.009 4.136 0.850
H 2.812 -0.433 0.016
N -1.948 1.032 -0.447
H -0.275 0.430 -1.488
H -0.045 3.484 -1.096
H -0.342 -3.043 -2.723
C -0.768 -2.300 -2.051
C 0.375 0.976 0.503
H -0.093 1.417 1.386
C -0.668 -4.302 0.081
O 2.489 2.432 0.840
C -1.436 -1.409 1.048
C 0.907 -0.454 0.829
H 1.031 -0.620 1.896
N -2.332 -1.581 1.762
H -1.471 -3.873 0.685
N -0.151 5.105 2.917
H -2.417 0.890 0.440
C 0.670 4.575 1.969
H 1.383 -0.689 -1.954
H -0.255 -5.149 0.625
O 1.832 1.820 -1.481
N 0.431 -3.398 -0.230

CN[C@]1(C)CN[C@@H]2[C@H](S(=O)(=O)Nc3cnns3)[C@H](N)[C@@]21C#N, C11H17N7O2S2

Frequencies (harmonic, cm-1): 37, 42, 54, 62, 70, 102, 112, 136, 144, 182, 184, 202, 222, 237, 253, 270, 289, 300, 307, 317, 324, 349, 360, 367, 398, 413, 478, 482, 500, 530, 536, 554, 572, 580, 604, 613, 644, 649, 677, 726, 737, 757, 771, 800, 819, 846, 874, 885, 894, 917, 924, 943, 974, 984, 1006, 1040, 1056, 1072, 1098, 1130, 1133, 1153, 1162, 1177, 1182, 1188, 1196, 1237, 1240, 1250, 1254, 1291, 1295, 1301, 1306, 1342, 1347, 1377, 1378, 1402, 1406, 1417, 1466, 1468, 1479, 1483, 1494, 1504, 1510, 1519, 1534, 1551, 1624, 2280, 3018, 3034, 3037, 3065, 3084, 3096, 3106, 3126, 3127, 3132, 3135, 3232, 3398, 3485, 3514, 3561, 3586
Zero-point energy: 191.7 kcal/mol
Entropy at 298.15 K (vibrations below 60 cm^-1 counted as 60): 621.4 J/(mol K)
Rotational constants (GHz): 0.419, 0.202, 0.168

39
CN[C@]1(C)CN[C@@H]2[C@H](S(=O)(=O)Nc3cnns3)[C@H](N)[C@@]21C#N C11H17N7O2S2
C -0.775 1.477 0.153
H -1.545 -0.214 -2.457
H -2.483 2.659 0.719
N 1.637 -0.270 0.231
N 0.176 2.081 1.081
H -2.671 1.856 -0.844
H 2.007 0.542 -1.713
H 2.518 -0.764 0.189
N 2.245 -3.341 3.115
C 0.183 -2.805 2.498
H 1.722 0.549 0.821
C -0.915 -0.287 -1.576
H 1.377 3.731 1.474
H 0.649 -0.993 -2.902
N 1.074 -2.987 3.508
N 0.080 2.774 -3.042
H -0.833 -2.525 2.725
C -0.098 0.986 -1.148
C 1.217 0.111 -1.095
H -0.255 2.134 1.995
C -0.002 1.991 -2.193
S 0.607 -2.720 -1.427
H -0.497 -0.338 1.283
N -1.701 -0.690 -0.411
C 0.434 -1.002 -1.832
C 0.681 3.400 0.707
O -0.262 -3.384 -2.339
H 1.231 3.330 -0.231
H -2.679 -0.548 -0.619
C -1.300 0.148 0.731
H -0.954 -2.531 0.129
H -2.153 0.304 1.391
N -0.028 -2.957 0.066
C 0.698 -3.021 1.243
H -1.656 3.280 -0.717
C -1.963 2.376 -0.197
O 1.998 -3.035 -1.337
H -0.091 4.165 0.589
S 2.326 -3.483 1.431

CN(C)[C@H](O)[C@]12CSCC[C@H]1C[C@]2(C)OCOC(=O)c1ccn[nH]1, C16H25N3O4S

Frequencies (harmonic, cm-1): 16, 20, 36, 51, 69, 83, 86, 110, 122, 143, 156, 183, 188, 206, 217, 230, 238, 251, 252, 266, 279, 292, 319, 336, 349, 372, 388, 400, 410, 438, 461, 487, 504, 508, 547, 572, 588, 608, 624, 640, 660, 684, 697, 725, 765, 778, 800, 809, 830, 833, 868, 897, 908, 910, 923, 934, 964, 967, 992, 999, 1015, 1029, 1043, 1052, 1061, 1071, 1076, 1091, 1110, 1117, 1125, 1140, 1154, 1169, 1173, 1191, 1199, 1205, 1212, 1221, 1228, 1241, 1263, 1264, 1283, 1294, 1308, 1314, 1319, 1324, 1336, 1345, 1354, 1359, 1396, 1422, 1429, 1439, 1440, 1454, 1462, 1463, 1476, 1480, 1490, 1490, 1494, 1494, 1499, 1501, 1505, 1512, 1515, 1529, 1602, 1805, 2980, 2988, 3029, 3043, 3049, 3053, 3058, 3071, 3079, 3086, 3087, 3090, 3094, 3109, 3115, 3121, 3122, 3123, 3142, 3160, 3165, 3263, 3285, 3674, 3786
Zero-point energy: 259.2 kcal/mol
Entropy at 298.15 K (vibrations below 60 cm^-1 counted as 60): 668.9 J/(mol K)
Rotational constants (GHz): 0.459, 0.126, 0.117

49
CN(C)[C@H](O)[C@]12CSCC[C@H]1C[C@]2(C)OCOC(=O)c1ccn[nH]1 C16H25N3O4S
C -4.097 2.656 -3.853
H 2.244 -2.163 0.547
C -1.577 0.158 -3.028
H 1.359 -2.772 3.389
H 3.502 -1.720 4.187
H -1.333 -2.558 -1.342
H -0.130 3.017 -0.311
H 2.891 2.849 -0.112
N -4.759 1.902 -2.973
C 1.530 -2.046 1.361
O 2.421 0.096 -0.537
H -0.420 1.292 -0.528
C 1.835 0.478 0.693
O 0.004 -1.058 -0.885
H 0.899 2.074 -1.403
H -4.586 3.507 -4.293
C 2.980 -1.378 3.296
C 2.234 2.837 0.766
C 0.147 -2.614 0.982
O -0.496 0.251 -3.543
C -1.700 -0.761 0.849
H -0.278 -1.936 -2.660
N 1.219 1.794 0.688
C 0.521 -0.189 2.719
H -1.866 0.279 0.572
C -2.793 2.184 -4.068
H -0.147 -0.927 3.160
C 0.352 2.051 -0.452
H 1.710 -0.213 -1.109
H 2.676 0.562 1.380
H -4.149 0.246 -1.960
H 1.743 3.807 0.842
C 0.927 -0.607 1.309
H -1.885 -0.867 1.915
H -0.412 -2.942 1.858
C -2.695 1.075 -3.252
H 2.765 -3.372 2.526
H 2.838 2.690 1.660
C 2.142 -2.489 2.682
H 0.020 0.777 2.703
N -3.889 0.953 -2.624
H 0.112 -3.398 0.227
S 1.944 0.021 3.833
H -2.026 2.574 -4.711
C -0.850 -1.684 -1.773
H -2.432 -1.377 0.326
H 3.725 -1.029 2.579
C -0.292 -1.209 0.520
O -1.927 -0.818 -2.149

FC(F)[C@H]1N[C@@H]1CCl, C4H6ClF2N

Frequencies (harmonic, cm-1): 54, 85, 123, 188, 256, 377, 395, 447, 540, 723, 770, 829, 859, 938, 987, 1034, 1059, 1111, 1119, 1160, 1174, 1198, 1272, 1283, 1304, 1355, 1397, 1423, 1494, 1513, 3099, 3107, 3160, 3167, 3177, 3515
Zero-point energy: 65.3 kcal/mol
Entropy at 298.15 K (vibrations below 60 cm^-1 counted as 60): 378.6 J/(mol K)
Rotational constants (GHz): 3.555, 0.784, 0.743

14
FC(F)[C@H]1N[C@@H]1CCl C4H6ClF2N
H 0.851 -0.727 -1.150
H -0.274 1.406 -1.916
C -0.429 0.615 0.058
C -0.324 1.764 -0.892
N -1.183 -0.536 -0.455
H 1.786 -1.219 1.190
H -1.671 -0.987 0.312
F 0.791 -2.798 0.510
Cl 1.163 2.697 -0.565
F -0.040 -1.393 1.960
H -0.550 0.869 1.103
C 0.779 -1.491 0.878
C 0.261 -0.650 -0.245
H -1.160 2.449 -0.787

NC[C@H]1C[C@@H]1OC(F)(F)F, C5H8F3NO

Frequencies (harmonic, cm-1): 22, 74, 101, 125, 208, 245, 301, 341, 390, 432, 454, 511, 606, 641, 692, 788, 830, 860, 883, 923, 970, 1016, 1056, 1080, 1116, 1121, 1134, 1186, 1199, 1228, 1242, 1269, 1308, 1350, 1385, 1396, 1442, 1498, 1507, 1668, 3037, 3085, 3152, 3175, 3178, 3248, 3498, 3581
Zero-point energy: 86.6 kcal/mol
Entropy at 298.15 K (vibrations below 60 cm^-1 counted as 60): 411.4 J/(mol K)
Rotational constants (GHz): 2.197, 0.883, 0.735

18
NC[C@H]1C[C@@H]1OC(F)(F)F C5H8F3NO
H -0.836 1.408 -1.575
C 0.332 0.080 0.956
N -0.191 0.983 -2.230
C 1.606 -0.662 0.765
F -2.656 -0.825 2.439
O -0.618 -0.569 1.783
H 1.608 -0.050 -2.242
C 0.964 0.450 -1.518
H -0.699 0.232 -2.678
H 0.357 1.152 1.095
H 1.540 1.290 -1.124
C 0.645 -0.495 -0.387
F -2.301 -0.694 0.321
H 0.077 -1.377 -0.649
F -2.118 1.060 1.539
C -1.896 -0.260 1.520
H 1.665 -1.636 1.224
H 2.520 -0.087 0.761